Computed electron affinities of radicals (isolated molecules, 298.15 K, ±1.8 kJ/mol):

radical	anion	electron affinity (kJ/mol)
[NH]CCN=C=S	[NH-]CCN=C=S	145
[NH]c1ccc(CN=C=S)cc1	[NH-]c1ccc(CN=C=S)cc1	201
NC(=O)[CH]N=C=S	NC(=O)[CH-]N=C=S	224
N#C[CH]N=C=S	N#C[CH-]N=C=S	235
[O]CCCN=C=S	[O-]CCCN=C=S	238
[O]CCN=C=S	[O-]CCN=C=S	244
O=C[CH]N=C=S	O=C[CH-]N=C=S	244
[NH]C(=O)CN=C=S	[NH-]C(=O)CN=C=S	346